Calculated enthalpies of homolysis (isolated molecules, 298.15 K, some bonds left out, machine-learned potential, ±0.6 kcal/mol)

CC(=O)Oc1ccc2ccc(CO)nc2c1:

bond: radicals formed | enthalpy of homolysis (kcal/mol)
C-O: C[C]=O + [O]c1ccc2ccc(CO)nc2c1 | 76.1
C-H: CC(=O)Oc1ccc2ccc([CH]O)nc2c1 + [H] | 78.9
C-O: [CH2]c1ccc2ccc(OC(C)=O)cc2n1 + [OH] | 84.9
C-C: [CH3] + O=[C]Oc1ccc2ccc(CO)nc2c1 | 93.5
C-C: CC(=O)Oc1ccc2cc[c]nc2c1 + [CH2]O | 97.6
C-H: [CH2]C(=O)Oc1ccc2ccc(CO)nc2c1 + [H] | 98.5
C-O: CC([O])=O + OCc1ccc2cc[c]cc2n1 | 100.2
O-H: CC(=O)Oc1ccc2ccc(C[O])nc2c1 + [H] | 107.3
C-H: CC(=O)Oc1ccc2[c]cc(CO)nc2c1 + [H] | 112.7
C-H: CC(=O)Oc1c[c]c2ccc(CO)nc2c1 + [H] | 113.3
C-H: CC(=O)Oc1ccc2c[c]c(CO)nc2c1 + [H] | 113.6
C-H: CC(=O)Oc1[c]cc2ccc(CO)nc2c1 + [H] | 114.3
C-H: CC(=O)Oc1[c]c2nc(CO)ccc2cc1 + [H] | 115.9

C=CC(CCO)OC(=O)CCC(C)=O:

C-C: C=C[CH]OC(=O)CCC(C)=O + [CH2]CO | 74.8
C-O: C=C[CH]CCO + CC(=O)CCC([O])=O | 76.9
C-C: [CH2]C(=O)OC(C=C)CCO + [CH2]C(C)=O | 79.3
C-C: [CH2]CC(=O)OC(C=C)CCO + C[C]=O | 84.0
C-H: C=C[C](CCO)OC(=O)CCC(C)=O + [H] | 85.1
C-C: C=CC(CCO)OC(=O)CC[C]=O + [CH3] | 85.7
C-C: [CH2]C(C=C)OC(=O)CCC(C)=O + [CH2]O | 87.8
C-C: C=CC(CCO)O[C]=O + [CH2]CC(C)=O | 92.8
C-H: C=CC(CCO)OC(=O)C[CH]C(C)=O + [H] | 93.5
C-O: [CH2]CC(C=C)OC(=O)CCC(C)=O + [OH] | 94.1
C-H: C=CC(CCO)OC(=O)[CH]CC(C)=O + [H] | 95.5
C-H: C=CC(C[CH]O)OC(=O)CCC(C)=O + [H] | 95.5
C-H: [CH2]C(=O)CCC(=O)OC(C=C)CCO + [H] | 96.4
C-H: C=CC([CH]CO)OC(=O)CCC(C)=O + [H] | 97.3
C-C: [CH]=C + CC(=O)CCC(=O)O[CH]CCO | 97.3
C-O: C=CC([O])CCO + CC(=O)CC[C]=O | 100.0
O-H: C=CC(CC[O])OC(=O)CCC(C)=O + [H] | 104.7
C-H: C=[C]C(CCO)OC(=O)CCC(C)=O + [H] | 109.6
C-H: [CH]=CC(CCO)OC(=O)CCC(C)=O + [H] | 110.2

Nc1ccc(N2C=CCC2)cc1:

C-H: Nc1ccc(N2C=C[CH]C2)cc1 + [H] | 79.1
C-N: Nc1cc[c]cc1 + C1=C[N]CC1 | 81.3
N-H: [NH]c1ccc(N2C=CCC2)cc1 + [H] | 85.5
C-H: Nc1ccc(N2[CH]CC=C2)cc1 + [H] | 88.2
C-N: [NH2] + [c]1ccc(N2C=CCC2)cc1 | 103.2
C-H: Nc1c[c]c(N2C=CCC2)cc1 + [H] | 112.0
C-H: Nc1[c]cc(N2C=CCC2)cc1 + [H] | 112.9
C-H: Nc1ccc(N2[C]=CCC2)cc1 + [H] | 114.1
C-H: Nc1ccc(N2C=[C]CC2)cc1 + [H] | 117.4

c1nc2c([nH]1)SCCC2:

N-H: C1=NC2=C([N]1)SCCC2 + [H] | 84.2
C-H: [CH]1CCSc2[nH]cnc21 + [H] | 87.1
C-H: [CH]1CCc2nc[nH]c2S1 + [H] | 93.5
C-H: [CH]1CSc2[nH]cnc2C1 + [H] | 98.1
C-H: [c]1nc2c([nH]1)SCCC2 + [H] | 116.5

CC1(C(N)=Cc2nnc[nH]2)CCNC1N(O)C(=O)O:

N-O: CC1(C(N)=Cc2nnc[nH]2)CCNC1[N]C(=O)O + [OH] | 66.2
C-N: CC1(C(N)=Cc2nnc[nH]2)[CH]NCC1 + O=C(O)[N]O | 67.7
C-C: [CH3] + NC(=Cc1nnc[nH]1)[C]1CCNC1N(O)C(=O)O | 74.4
O-H: CC1(C(N)=Cc2nnc[nH]2)CCNC1N([O])C(=O)O + [H] | 74.7
C-N: CC1(C(N)=Cc2nnc[nH]2)CCNC1[N]O + O=[C]O | 78.4
N-H: CC1(C(N)=CC2=NN=C[N]2)CCNC1N(O)C(=O)O + [H] | 84.8
N-H: CC1(C([NH])=Cc2nnc[nH]2)CCNC1N(O)C(=O)O + [H] | 90.0
C-H: CC1(C(N)=Cc2nnc[nH]2)CCN[C]1N(O)C(=O)O + [H] | 91.2
C-H: CC1(C(N)=Cc2nnc[nH]2)C[CH]NC1N(O)C(=O)O + [H] | 92.9
N-H: CC1(C(N)=Cc2nnc[nH]2)CC[N]C1N(O)C(=O)O + [H] | 95.3
C-C: C[C]1CCNC1N(O)C(=O)O + N[C]=Cc1nnc[nH]1 | 95.6
C-H: CC1(C(N)=Cc2nnc[nH]2)[CH]CNC1N(O)C(=O)O + [H] | 100.0
C-H: [CH2]C1(C(N)=Cc2nnc[nH]2)CCNC1N(O)C(=O)O + [H] | 101.6
C-N: CC1([C]=Cc2nnc[nH]2)CCNC1N(O)C(=O)O + [NH2] | 105.4
C-H: CC1(C(N)=[C]c2nnc[nH]2)CCNC1N(O)C(=O)O + [H] | 108.0
C-O: CC1(C(N)=Cc2nnc[nH]2)CCNC1N(O)[C]=O + [OH] | 108.1
C-H: CC1(C(N)=Cc2nn[c][nH]2)CCNC1N(O)C(=O)O + [H] | 118.2
C-C: [CH]=C(N)C1(C)CCNC1N(O)C(=O)O + [c]1nnc[nH]1 | 133.4

N=C(CCl)OCOC(F)(F)F:

C-Cl: [CH2]C(=N)OCOC(F)(F)F + [Cl] | 77.2
C-O: N=C([O])CCl + [CH2]OC(F)(F)F | 84.1
C-H: N=C([CH]Cl)OCOC(F)(F)F + [H] | 91.6
C-C: N=[C]OCOC(F)(F)F + [CH2]Cl | 93.1
C-O: N=[C]CCl + [O]COC(F)(F)F | 97.5
C-O: [CH2]OC(=N)CCl + [O]C(F)(F)F | 99.2
C-O: N=C(CCl)OC[O] + F[C](F)F | 100.7
C-H: N=C(CCl)O[CH]OC(F)(F)F + [H] | 101.3
N-H: [N]=C(CCl)OCOC(F)(F)F + [H] | 101.7
C-F: N=C(CCl)OCO[C](F)F + [F] | 128.1

CC(=O)c1cc2c(cc1F)CC2C:

C-C: CC(=O)c1cc2c(cc1F)C[CH]2 + [CH3] | 83.8
C-C: [CH3] + CC1Cc2cc(F)c([C]=O)cc21 | 84.9
C-H: C[C]1Cc2cc(F)c(C(C)=O)cc21 + [H] | 90.8
C-H: CC(=O)c1cc2c(cc1F)[CH]C2C + [H] | 91.9
C-H: [CH2]C(=O)c1cc2c(cc1F)CC2C + [H] | 96.2
C-C: C[C]=O + CC1Cc2cc(F)[c]cc21 | 98.1
C-H: [CH2]C1Cc2cc(F)c(C(C)=O)cc21 + [H] | 101.2
C-H: CC(=O)c1[c]c2c(cc1F)CC2C + [H] | 114.4
C-H: CC(=O)c1cc2c([c]c1F)CC2C + [H] | 114.7
C-F: CC(=O)c1[c]cc2c(c1)C(C)C2 + [F] | 122.8